Distorted molecules, computed positions (nm) and forces (kJ/mol/nm, ±9). Atoms in the order of the SMILES, hydrogens last

CC(C)[C@H](c1ccccc1)C1CCC1

Energy above the relaxed shape: 14.9 kJ/mol

atom,x (nm),y (nm),z (nm),Fx (kJ/mol/nm),Fy (kJ/mol/nm),Fz (kJ/mol/nm)
C1,0.0037,-0.1561,0.2351,-3,10,-1
C2,0.0737,-0.1343,0.1015,13,11,18
C3,0.0413,-0.2487,0.0062,21,-20,-15
C4,0.0426,0.0057,0.0443,-5,21,10
C5,-0.1039,0.0277,0.0141,-75,-14,-68
C6,-0.1629,-0.0175,-0.1043,44,2,11
C7,-0.2980,0.0034,-0.1295,-7,-1,8
C8,-0.3772,0.0703,-0.0368,-39,5,-5
C9,-0.3200,0.1164,0.0811,29,-41,-57
C10,-0.1847,0.0952,0.1057,-1461,-1212,-3039
C11,0.1310,0.0397,-0.0745,-9,10,10
C12,0.2835,0.0517,-0.0514,-10,4,3
C13,0.2841,0.1713,-0.1490,24,-2,-11
C14,0.1323,0.1858,-0.1251,-17,6,-5
H15,0.0324,-0.2518,0.2786,-3,7,-2
H16,0.0291,-0.0775,0.3065,-2,-7,-6
H17,-0.1047,-0.1560,0.2224,9,-11,3
H18,0.1818,-0.1353,0.1196,-11,-4,-3
H19,-0.0660,-0.2549,-0.0123,-4,-1,2
H20,0.0730,-0.3435,0.0497,-6,8,-3
H21,0.0919,-0.2380,-0.0898,-10,0,14
H22,0.0691,0.0770,0.1234,2,-10,-2
H23,-0.1029,-0.0690,-0.1780,-1,-9,-19
H24,-0.3415,-0.0325,-0.2217,-2,-1,-11
H25,-0.4822,0.0866,-0.0566,1,-1,-5
H26,-0.3802,0.1692,0.1536,-1,4,8
H27,-0.1442,0.1291,0.1902,1515,1262,3160
H28,0.1124,-0.0275,-0.1584,-4,-1,-1
H29,0.3042,0.0840,0.0509,-1,-1,-6
H30,0.3461,-0.0342,-0.0748,6,-7,1
H31,0.3478,0.2561,-0.1249,3,9,0
H32,0.3053,0.1390,-0.2508,-5,-2,4
H33,0.0687,0.2114,-0.2096,12,-7,20
H34,0.1115,0.2545,-0.0429,-3,-5,-11

N=Cc1ccc(N)cc1

Energy above the relaxed shape: 63.9 kJ/mol

atom,x (nm),y (nm),z (nm),Fx (kJ/mol/nm),Fy (kJ/mol/nm),Fz (kJ/mol/nm)
N1,-0.0261,-0.1454,0.3084,-1667,-1472,-2964
C2,-0.0729,-0.1728,0.1846,6069,7670,3804
C3,-0.0281,-0.0718,0.0796,-1020,-1584,201
C4,-0.0744,-0.0952,-0.0496,86,200,-193
C5,-0.0403,-0.0110,-0.1545,-6,8,-53
C6,0.0420,0.0993,-0.1316,-23,-6,-29
N7,0.0823,0.1811,-0.2367,12,2,-46
C8,0.0888,0.1233,-0.0017,-43,-56,-23
C9,0.0542,0.0391,0.1022,-99,-261,380
H10,-0.0621,-0.2193,0.3682,22,-77,361
H11,-0.1290,-0.2466,0.1584,-3353,-4468,-1415
H12,-0.1384,-0.1805,-0.0687,11,15,-19
H13,-0.0768,-0.0307,-0.2544,4,7,-20
H14,0.1087,0.2743,-0.2101,-1,14,6
H15,0.0215,0.1805,-0.3168,-1,0,22
H16,0.1531,0.2084,0.0166,-1,-4,9
H17,0.0900,0.0573,0.2025,8,13,-21

COCC(CCN)(OC)OC

Energy above the relaxed shape: 94.9 kJ/mol

atom,x (nm),y (nm),z (nm),Fx (kJ/mol/nm),Fy (kJ/mol/nm),Fz (kJ/mol/nm)
C1,-0.0961,0.0829,0.2826,-34,959,3595
O2,-0.0670,0.0793,0.1506,2,636,-538
C3,-0.0461,-0.0510,0.1145,3698,-697,-1765
C4,0.0050,-0.0507,-0.0360,-1420,-1763,1298
C5,0.1475,-0.0175,-0.0527,1238,1444,-1406
C6,0.2001,0.1085,0.0137,-292,18,3106
N7,0.1376,0.2363,-0.0114,-2400,426,-2099
O8,-0.0687,0.0394,-0.1105,-1473,-749,-999
C9,-0.2143,0.0124,-0.1068,605,57,-1688
O10,-0.0170,-0.1923,-0.0739,-120,940,-22
C11,0.0194,-0.2249,-0.2081,-228,860,536
H12,-0.0130,0.0454,0.3514,-707,56,-1020
H13,-0.1104,0.1868,0.3175,-2,-284,-517
H14,-0.1885,0.0294,0.3120,288,-85,-373
H15,0.0394,-0.0974,0.1750,-1173,399,-486
H16,-0.1325,-0.1088,0.1207,-1433,-1090,256
H17,0.2118,-0.0976,-0.0233,175,-743,310
H18,0.1660,-0.0003,-0.1603,-205,-333,171
H19,0.1898,0.0955,0.1283,276,28,-1509
H20,0.3075,0.1198,-0.0019,-45,-196,-263
H21,0.1347,0.2504,-0.1171,213,-85,1648
H22,0.0322,0.2291,0.0094,2149,-22,-167
H23,-0.2438,0.0489,-0.0106,-751,-19,336
H24,-0.2407,-0.0960,-0.1261,583,1154,489
H25,-0.2615,0.0718,-0.1920,783,-556,1257
H26,-0.0176,-0.1495,-0.2765,-191,84,-236
H27,-0.0179,-0.3215,-0.2343,-615,-514,124
H28,0.1249,-0.2308,-0.2191,1081,78,-37